Calculated proton affinities of CC#CCN=CCCl (gas phase, 298.15 K, machine-learned potential, ±1.9 kJ/mol)

ion formed: atom | proton affinity (kJ/mol)
CC#CC[NH+]=CCCl: N | 925.2